## Electron affinities of radicals, computed (gas phase, 298.15 K, from a machine-learned potential, ±2 kJ/mol)

radical: anion, electron affinity (kJ/mol)
- CC(C)(C)c1ccc2cccc([S])c2c1: CC(C)(C)c1ccc2cccc([S-])c2c1, 237.1
- CC(C)(C)C(=O)C(=O)[S]: CC(C)(C)C(=O)C(=O)[S-], 316.6